Electron affinities of radicals, calculated (gas phase, 298.15 K, from a machine-learned potential, ±0.6 kcal/mol)

radical	anion	electron affinity (kcal/mol)
N#C[CH]C1=CC(c2ccc(F)cc2)C1	N#C[CH-]C1=CC(c2ccc(F)cc2)C1	47.7